Calculated conformers (gas phase, atoms numbered as in the SMILES, hydrogens last, ±0.004 eV)

O=[N+]([O-])[C@H]1C[C@H](Cl)O[C@]2(CCO)NNC[C@@H]12

{"conformer": "1", "shape": "O1-N2-C4-C5 165°; O8-C9-C10-C11 -64°; C9-C10-C11-O12 -74°; C10-C11-O12-H25 58°", "energy_above_the_lowest_ev": 0.000}
{"conformer": "2", "shape": "O1-N2-C4-C5 176°; O8-C9-C10-C11 -64°; C9-C10-C11-O12 -74°; C10-C11-O12-H25 57°; N2 on C4 axial; Cl7 on C6 equatorial; C10 on C9 axial; N13 on C9 equatorial; C15 on C16 equatorial", "energy_above_the_lowest_ev": 0.025}
{"conformer": "3", "shape": "O1-N2-C4-C5 166°; O8-C9-C10-C11 -61°; C9-C10-C11-O12 173°; C10-C11-O12-H25 176°", "energy_above_the_lowest_ev": 0.170}
{"conformer": "4", "shape": "O1-N2-C4-C5 -15°; O8-C9-C10-C11 -57°; C9-C10-C11-O12 -175°; C10-C11-O12-H25 -67°", "energy_above_the_lowest_ev": 0.181}
{"conformer": "5", "shape": "O1-N2-C4-C5 176°; O8-C9-C10-C11 -50°; C9-C10-C11-O12 -180°; C10-C11-O12-H25 70°; N2 on C4 axial; Cl7 on C6 equatorial; C10 on C9 axial; N13 on C9 equatorial; C15 on C16 equatorial", "energy_above_the_lowest_ev": 0.199}

O=[N+]([O-])[C@H]1C[C@H](Cl)O[C@@]2(CCO)NNC[C@H]12

{"conformer": "1", "shape": "O1-N2-C4-C5 -50°; O8-C9-C10-C11 60°; C9-C10-C11-O12 75°; C10-C11-O12-H25 -56°; N2 on C4 equatorial; Cl7 on C6 axial; C10 on C9 axial; N13 on C9 equatorial; C15 on C16 equatorial", "energy_above_the_lowest_ev": 0.000}
{"conformer": "2", "shape": "O1-N2-C4-C5 -47°; O8-C9-C10-C11 145°; C9-C10-C11-O12 -65°; C10-C11-O12-H25 41°; N2 on C4 equatorial; Cl7 on C6 axial; C10 on C9 axial; N13 on C9 equatorial; C15 on C16 equatorial", "energy_above_the_lowest_ev": 0.177}
{"conformer": "3", "shape": "O1-N2-C4-C5 -49°; O8-C9-C10-C11 67°; C9-C10-C11-O12 -61°; C10-C11-O12-H25 -43°; N2 on C4 equatorial; Cl7 on C6 axial; C10 on C9 axial; N13 on C9 equatorial; C15 on C16 equatorial", "energy_above_the_lowest_ev": 0.230}
{"conformer": "4", "shape": "O1-N2-C4-C5 -50°; O8-C9-C10-C11 54°; C9-C10-C11-O12 176°; C10-C11-O12-H25 -67°; N2 on C4 equatorial; Cl7 on C6 axial; C10 on C9 axial; N13 on C9 equatorial; C15 on C16 equatorial", "energy_above_the_lowest_ev": 0.254}
{"conformer": "5", "shape": "O1-N2-C4-C5 -65°; O8-C9-C10-C11 176°; C9-C10-C11-O12 82°; C10-C11-O12-H25 169°", "energy_above_the_lowest_ev": 0.282}

O=[N+]([O-])[C@H]1C[C@H](F)C[C@@H](F)N1

{"conformer": "1", "shape": "O1-N2-C4-C5 -175°; N2 on C4 axial; F7 on C6 equatorial; F10 on C9 axial", "energy_above_the_lowest_ev": 0.000}
{"conformer": "2", "shape": "O1-N2-C4-C5 -146°", "energy_above_the_lowest_ev": 0.142}
{"conformer": "3", "shape": "O1-N2-C4-C5 -15°", "energy_above_the_lowest_ev": 0.227}
{"conformer": "4", "shape": "O1-N2-C4-C5 -164°; N2 on C4 equatorial; F7 on C6 axial; F10 on C9 equatorial", "energy_above_the_lowest_ev": 0.245}

O=[N+]([O-])[C@H]1C[C@@H](F)C[C@H](F)N1

{"conformer": "1", "shape": "O1-N2-C4-C5 25°; N2 on C4 equatorial; F7 on C6 equatorial; F10 on C9 axial", "energy_above_the_lowest_ev": 0.000}
{"conformer": "2", "shape": "O1-N2-C4-C5 54°; N2 on C4 axial; F7 on C6 axial; F10 on C9 equatorial", "energy_above_the_lowest_ev": 0.021}
{"conformer": "3", "shape": "O1-N2-C4-C5 -116°", "energy_above_the_lowest_ev": 0.110}
{"conformer": "4", "shape": "O1-N2-C4-C5 -91°; N2 on C4 equatorial; F7 on C6 equatorial; F10 on C9 axial", "energy_above_the_lowest_ev": 0.178}
{"conformer": "5", "shape": "O1-N2-C4-C5 90°", "energy_above_the_lowest_ev": 0.283}

O=[N+]([O-])[C@H]1C[C@@H](F)C[C@@H](F)N1

{"conformer": "1", "shape": "O1-N2-C4-C5 -153°; N2 on C4 axial; F7 on C6 axial; F10 on C9 axial", "energy_above_the_lowest_ev": 0.000}
{"conformer": "2", "shape": "O1-N2-C4-C5 -148°", "energy_above_the_lowest_ev": 0.036}
{"conformer": "3", "shape": "O1-N2-C4-C5 -164°; N2 on C4 equatorial; F7 on C6 equatorial; F10 on C9 equatorial", "energy_above_the_lowest_ev": 0.187}

O=[N+]([O-])[C@H]1C[C@H](F)N[C@@H](O[C@H]2CC[C@@H]2OCF)C1

{"conformer": "1", "shape": "O1-N2-C4-C5 -176°; N8-C9-O10-C11 -162°; C9-O10-C11-C12 65°; C13-C14-O15-C16 175°; C14-O15-C16-F17 -75°; N2 on C4 axial; F7 on C6 equatorial; O10 on C9 axial", "energy_above_the_lowest_ev": 0.000}
{"conformer": "2", "shape": "O1-N2-C4-C5 179°; N8-C9-O10-C11 -145°; C9-O10-C11-C12 -177°; C13-C14-O15-C16 83°; C14-O15-C16-F17 75°; N2 on C4 axial; F7 on C6 equatorial; O10 on C9 axial", "energy_above_the_lowest_ev": 0.004}
{"conformer": "3", "shape": "O1-N2-C4-C5 -24°; N8-C9-O10-C11 -163°; C9-O10-C11-C12 66°; C13-C14-O15-C16 176°; C14-O15-C16-F17 -74°; N2 on C4 equatorial; F7 on C6 axial; O10 on C9 equatorial", "energy_above_the_lowest_ev": 0.010}
{"conformer": "4", "shape": "O1-N2-C4-C5 -42°; N8-C9-O10-C11 -155°; C9-O10-C11-C12 82°; C13-C14-O15-C16 92°; C14-O15-C16-F17 -69°; N2 on C4 equatorial; F7 on C6 axial; O10 on C9 equatorial", "energy_above_the_lowest_ev": 0.021}
{"conformer": "5", "shape": "O1-N2-C4-C5 112°; N8-C9-O10-C11 -158°; C9-O10-C11-C12 171°; C13-C14-O15-C16 75°; C14-O15-C16-F17 -177°; N2 on C4 equatorial; F7 on C6 axial; O10 on C9 equatorial", "energy_above_the_lowest_ev": 0.139}